# Vibrations (calculated, gas phase, harmonic)

## N#C[C@H](S)C[C@@H]1CO1, C5H7NOS

Frequencies (harmonic, cm-1): 59, 85, 130, 166, 214, 253, 298, 395, 484, 498, 539, 672, 796, 868, 898, 942, 971, 1012, 1064, 1107, 1135, 1167, 1179, 1231, 1280, 1295, 1306, 1362, 1457, 1477, 1536, 2288, 2698, 3048, 3078, 3102, 3116, 3158, 3212
Zero-point energy: 70.9 kcal/mol
Entropy at 298.15 K (vibrations below 60 cm^-1 counted as 60): 389.6 J/(mol K)
Rotational constants (GHz): 2.776, 1.037, 0.826

## N#C[C@H](S)C[N+](=O)[O-], C3H4N2O2S

Frequencies (harmonic, cm-1): 46, 77, 129, 155, 224, 277, 330, 449, 488, 517, 608, 693, 744, 896, 941, 1020, 1031, 1103, 1221, 1276, 1308, 1375, 1409, 1479, 1627, 2293, 2700, 3090, 3106, 3175
Zero-point energy: 48.3 kcal/mol
Entropy at 298.15 K (vibrations below 60 cm^-1 counted as 60): 385.5 J/(mol K)
Rotational constants (GHz): 2.804, 1.124, 0.934

## N#C[C@H]([SiH3])CCN, C4H10N2Si

Frequencies (harmonic, cm-1): 47, 126, 136, 166, 246, 273, 320, 357, 450, 487, 567, 602, 671, 736, 831, 892, 896, 927, 968, 975, 1006, 1015, 1046, 1117, 1157, 1183, 1283, 1312, 1345, 1385, 1430, 1490, 1519, 1660, 2217, 2264, 2274, 2301, 3018, 3037, 3054, 3080, 3092, 3512, 3600
Zero-point energy: 85.9 kcal/mol
Entropy at 298.15 K (vibrations below 60 cm^-1 counted as 60): 382.8 J/(mol K)
Rotational constants (GHz): 2.343, 1.902, 1.345

## N#C[C@H]([SiH3])Cc1ccc(C(F)(F)F)cc1, C10H10F3NSi

Frequencies (harmonic, cm-1): 6, 30, 42, 50, 108, 127, 149, 161, 183, 212, 250, 333, 343, 409, 414, 417, 456, 510, 518, 585, 596, 605, 627, 646, 657, 746, 760, 799, 830, 853, 864, 878, 936, 959, 961, 976, 992, 1008, 1038, 1049, 1092, 1127, 1151, 1179, 1200, 1208, 1211, 1238, 1318, 1339, 1352, 1359, 1360, 1452, 1494, 1560, 1630, 1670, 2260, 2274, 2278, 2286, 3044, 3051, 3099, 3174, 3190, 3211, 3214
Zero-point energy: 110.2 kcal/mol
Entropy at 298.15 K (vibrations below 60 cm^-1 counted as 60): 514.6 J/(mol K)
Rotational constants (GHz): 1.426, 0.213, 0.200

## N#C[C@H]([SiH3])Cc1ccc(F)cc1, C9H10FNSi

Frequencies (harmonic, cm-1): 30, 58, 79, 130, 152, 176, 184, 271, 323, 383, 421, 427, 452, 475, 516, 548, 596, 645, 677, 712, 730, 802, 832, 846, 860, 883, 934, 955, 959, 965, 980, 1000, 1033, 1037, 1116, 1145, 1180, 1224, 1238, 1269, 1282, 1323, 1343, 1373, 1452, 1495, 1555, 1643, 1660, 2256, 2272, 2277, 2290, 3042, 3052, 3100, 3176, 3192, 3216, 3219
Zero-point energy: 102.2 kcal/mol
Entropy at 298.15 K (vibrations below 60 cm^-1 counted as 60): 452.1 J/(mol K)
Rotational constants (GHz): 1.417, 0.495, 0.437

## N#C[C@H]([SiH3])Cc1ccc([N+](=O)[O-])cc1, C9H10N2O2Si

Frequencies (harmonic, cm-1): 28, 45, 48, 62, 116, 130, 156, 180, 196, 239, 315, 355, 394, 418, 453, 501, 518, 529, 609, 625, 641, 666, 704, 755, 790, 823, 849, 864, 872, 887, 936, 959, 961, 984, 996, 1009, 1035, 1048, 1120, 1134, 1152, 1199, 1203, 1237, 1317, 1340, 1348, 1357, 1386, 1451, 1494, 1536, 1586, 1651, 1656, 2261, 2275, 2279, 2287, 3045, 3052, 3101, 3180, 3194, 3235, 3236
Zero-point energy: 108.7 kcal/mol
Entropy at 298.15 K (vibrations below 60 cm^-1 counted as 60): 495.9 J/(mol K)
Rotational constants (GHz): 1.673, 0.259, 0.238